**Calculated bonds broken and formed (isolated molecules, 298.15 K, bond dissociation enthalpies in kJ/mol, ±2 kJ/mol)**

COC(=O)COc1cccc(OC)c1 + S (hydrogen sulfide) → COC(=O)S + COc1cccc(OC)c1
Broken: C-C in COC(=O)COc1cccc(OC)c1 369.6, S-H in S (hydrogen sulfide) 380.5
Formed: C-S in COC(=O)S 331.8, C-H in COc1cccc(OC)c1 408.4
ΔH = 750.1 - 740.2 = 9.9 kJ/mol

CC(=O)COC(=O)C(N)S(C)(=O)=O + C (methane) → CCC(C)=O (2-butanone) + CS(=O)(=O)C(N)C(=O)O
Broken: C-O in CC(=O)COC(=O)C(N)S(C)(=O)=O 355.7, C-H in C (methane) 438.0
Formed: C-C in CCC(C)=O (2-butanone) 353.8, O-H in CS(=O)(=O)C(N)C(=O)O 468.5
ΔH = 793.7 - 822.3 = -28.6 kJ/mol